**Electron affinities of radicals (calculated, isolated molecules, 298.15 K, ±0.5 kcal/mol)**

{"radical": "C=CCOC(=O)[C](O)O", "anion": "C=CCOC(=O)[C-](O)O", "electron_affinity_kcal_per_mol": 21.9}
{"radical": "NCCC=C[O]", "anion": "NCCC=C[O-]", "electron_affinity_kcal_per_mol": 45.5}
{"radical": "CC(=O)N(C)[CH]C(=O)O", "anion": "CC(=O)N(C)[CH-]C(=O)O", "electron_affinity_kcal_per_mol": 46.9}
{"radical": "CC(=O)[C]1SC1(N)F", "anion": "CC(=O)[C-]1SC1(N)F", "electron_affinity_kcal_per_mol": 47.3}
{"radical": "[CH2]C(=O)C1SC1(N)F", "anion": "[CH2-]C(=O)C1SC1(N)F", "electron_affinity_kcal_per_mol": 61.1}
{"radical": "[CH2]C(=O)CC(=N)C(=O)O", "anion": "[CH2-]C(=O)CC(=N)C(=O)O", "electron_affinity_kcal_per_mol": 61.7}
{"radical": "C=CCOC(=O)C([O])O", "anion": "C=CCOC(=O)C([O-])O", "electron_affinity_kcal_per_mol": 64.9}
{"radical": "CC(=O)[CH]C(=N)C(=O)O", "anion": "CC(=O)[CH-]C(=N)C(=O)O", "electron_affinity_kcal_per_mol": 72.4}
{"radical": "CC(=O)CC(=N)C([O])=O", "anion": "CC(=O)CC(=N)C(=O)[O-]", "electron_affinity_kcal_per_mol": 98.2}